Calculated deprotonation enthalpies (gas phase, 298.15 K, machine-learned potential, ±0.02 eV)

Cc1ccc(CC(=O)CC#N)cc1:

{"ion_formed": "Cc1ccc(CC(=O)[CH-]C#N)cc1", "atom": "C", "deprotonation_enthalpy_ev": 14.510}
{"ion_formed": "Cc1ccc([CH-]C(=O)CC#N)cc1", "atom": "C", "deprotonation_enthalpy_ev": 14.709}

Cc1ccc(CC(=O)Cl)cc1:

{"ion_formed": "Cc1ccc([CH-]C(=O)Cl)cc1", "atom": "C", "deprotonation_enthalpy_ev": 14.603}

Cc1ccc(CC(=O)N(C)C)cc1:

{"ion_formed": "Cc1ccc([CH-]C(=O)N(C)C)cc1", "atom": "C", "deprotonation_enthalpy_ev": 15.569}